Calculated enthalpies of homolysis (gas phase, 298.15 K, ±0.5 kcal/mol)

O=Cc1coc(O)n1

| bond | radicals formed | enthalpy of homolysis (kcal/mol) |
| --- | --- | --- |
| C-H | O=Cc1[c]oc(O)n1 + hydrogen atom ([H]) | 123.1 |
| C-O | O=Cc1co[c]n1 + hydroxyl radical ([OH]) | 122.3 |
| C-C | formyl radical ([CH]=O) + Oc1n[c]co1 | 104.5 |
| C-H | O=[C]c1coc(O)n1 + hydrogen atom ([H]) | 91.6 |
| O-H | [O]c1nc(C=O)co1 + hydrogen atom ([H]) | 80.2 |

O=Cc1cocn1

| bond | radicals formed | enthalpy of homolysis (kcal/mol) |
| --- | --- | --- |
| C-H | O=Cc1[c]ocn1 + hydrogen atom ([H]) | 122.5 |
| C-H | O=Cc1co[c]n1 + hydrogen atom ([H]) | 119.6 |
| C-C | formyl radical ([CH]=O) + [c]1cocn1 | 104.3 |
| C-H | O=[C]c1cocn1 + hydrogen atom ([H]) | 92.1 |

O=Cc1nc(Br)co1

| bond | radicals formed | enthalpy of homolysis (kcal/mol) |
| --- | --- | --- |
| C-H | O=Cc1nc(Br)[c]o1 + hydrogen atom ([H]) | 123.0 |
| C-C | formyl radical ([CH]=O) + Brc1co[c]n1 | 102.6 |
| C-H | O=[C]c1nc(Br)co1 + hydrogen atom ([H]) | 93.5 |
| C-Br | O=Cc1n[c]co1 + bromine atom ([Br]) | 84.9 |

O=Cc1nc(CO)co1

| bond | radicals formed | enthalpy of homolysis (kcal/mol) |
| --- | --- | --- |
| C-H | O=Cc1nc(CO)[c]o1 + hydrogen atom ([H]) | 121.7 |
| C-C | O=Cc1n[c]co1 + [CH2]O | 107.2 |
| O-H | [O]Cc1coc(C=O)n1 + hydrogen atom ([H]) | 105.7 |
| C-C | formyl radical ([CH]=O) + OCc1co[c]n1 | 102.1 |
| C-H | O=[C]c1nc(CO)co1 + hydrogen atom ([H]) | 93.2 |
| C-H | O=Cc1nc([CH]O)co1 + hydrogen atom ([H]) | 83.6 |
| C-O | [CH2]c1coc(C=O)n1 + hydroxyl radical ([OH]) | 82.9 |